Computed electron affinities of radicals (isolated molecules, 298.15 K, from a machine-learned potential, ±0.02 eV)

| radical | anion | electron affinity (eV) |
| --- | --- | --- |
| N#C[C]1CCCN1 | N#C[C-]1CCCN1 | 0.780 |
| N#CC1CCC[N]1 | N#CC1CCC[N-]1 | 1.485 |
| Cc1cocc1[S] | Cc1cocc1[S-] | 2.142 |
| CC#CC1=CC=C[N]1 | CC#Cc1ccc[n-]1 | 2.250 |
| CC(=O)[CH]C(C)(O)O | CC(=O)[CH-]C(C)(O)O | 2.489 |
| [CH2]C(=O)CC(C)(O)O | [CH2-]C(=O)CC(C)(O)O | 2.522 |
| [CH2]C(=O)CC(=O)NCO | [CH2-]C(=O)CC(=O)NCO | 2.650 |
| CC(=O)CC(C)([O])O | CC(=O)CC(C)([O-])O | 2.882 |
| CC(=O)CC(=O)NC[O] | CC(=O)CC(=O)NC[O-] | 2.885 |
| CC(=O)[CH]C(=O)NCO | CC(=O)[CH-]C(=O)NCO | 3.015 |
| CC(=O)CC(=O)[N]CO | CC(=O)CC(=O)[N-]CO | 3.385 |